Enthalpies of homolysis (calculated, gas phase, 298.15 K, some bonds left out, machine-learned potential, ±2 kJ/mol)

**C=CNC(C=C)CF**

bond	radicals formed	enthalpy of homolysis (kJ/mol)
C-N	C=C[NH] + C=C[CH]CF	245.0
C-C	C=C[CH]NC=C + [CH2]F	293.4
C-H	C=CN[C](C=C)CF + [H]	326.1
N-H	C=C[N]C(C=C)CF + [H]	363.7
C-C	C=CN[CH]CF + [CH]=C	378.9
C-N	[CH]=C + C=CC([NH])CF	421.9
C-H	C=CNC([CH]F)C=C + [H]	423.9
C-H	C=[C]NC(C=C)CF + [H]	451.9
C-H	C=[C]C(CF)NC=C + [H]	457.4
C-H	[CH]=CC(CF)NC=C + [H]	466.8
C-H	[CH]=CNC(C=C)CF + [H]	473.0
C-F	[CH2]C(C=C)NC=C + [F]	477.4

**C=CNC(C=C)CN**

bond	radicals formed	enthalpy of homolysis (kJ/mol)
C-N	C=C[NH] + C=C[CH]CN	253.1
C-C	C=C[CH]NC=C + [CH2]N	261.4
C-H	C=CN[C](C=C)CN + [H]	335.8
N-H	C=C[N]C(C=C)CN + [H]	362.0
C-N	[CH2]C(C=C)NC=C + [NH2]	371.2
C-C	C=CN[CH]CN + [CH]=C	381.7
C-H	C=CNC([CH]N)C=C + [H]	388.4
C-N	[CH]=C + C=CC([NH])CN	422.3
N-H	C=CNC(C=C)C[NH] + [H]	424.0
C-H	C=[C]NC(C=C)CN + [H]	445.5
C-H	C=[C]C(CN)NC=C + [H]	450.4
C-H	[CH]=CC(CN)NC=C + [H]	465.5
C-H	[CH]=CNC(C=C)CN + [H]	480.9

**C=CNC(C=C)Cc1ccccc1**

bond	radicals formed	enthalpy of homolysis (kJ/mol)
C-C	C=C[CH]NC=C + [CH2]c1ccccc1	235.7
C-N	C=C[NH] + C=C[CH]Cc1ccccc1	245.4
C-H	C=CN[C](C=C)Cc1ccccc1 + [H]	332.4
N-H	C=C[N]C(C=C)Cc1ccccc1 + [H]	356.1
C-H	C=CNC([CH]c1ccccc1)C=C + [H]	379.7
C-C	C=CN[CH]Cc1ccccc1 + [CH]=C	383.5
C-N	[CH]=C + C=CC([NH])Cc1ccccc1	419.1
C-C	[CH2]C(C=C)NC=C + [c]1ccccc1	437.3
C-H	C=[C]NC(C=C)Cc1ccccc1 + [H]	446.9
C-H	C=[C]C(Cc1ccccc1)NC=C + [H]	451.2
C-H	[CH]=CC(Cc1ccccc1)NC=C + [H]	464.7
C-H	[CH]=CNC(C=C)Cc1ccccc1 + [H]	470.5
C-H	C=CNC(C=C)Cc1c[c]ccc1 + [H]	471.0
C-H	C=CNC(C=C)Cc1[c]cccc1 + [H]	471.1
C-H	C=CNC(C=C)Cc1cc[c]cc1 + [H]	472.6

**C=CNC(C=C)OC**

bond	radicals formed	enthalpy of homolysis (kJ/mol)
C-N	C=C[NH] + C=C[CH]OC	241.1
C-O	C=C[CH]NC=C + C[O]	283.9
C-H	C=CN[C](C=C)OC + [H]	337.2
C-O	C=CNC([O])C=C + [CH3]	350.7
N-H	C=C[N]C(C=C)OC + [H]	366.7
C-C	C=CN[CH]OC + [CH]=C	395.5
C-H	[CH2]OC(C=C)NC=C + [H]	404.2
C-N	[CH]=C + C=CC([NH])OC	421.2
C-H	C=[C]NC(C=C)OC + [H]	446.1
C-H	C=[C]C(NC=C)OC + [H]	459.8
C-H	[CH]=CC(NC=C)OC + [H]	467.0
C-H	[CH]=CNC(C=C)OC + [H]	472.4

**C=CNC(C=C)OC(F)(F)F**

bond	radicals formed	enthalpy of homolysis (kJ/mol)
C-N	C=C[NH] + C=C[CH]OC(F)(F)F	253.5
C-O	C=C[CH]NC=C + [O]C(F)(F)F	335.9
C-H	C=CN[C](C=C)OC(F)(F)F + [H]	349.9
N-H	C=C[N]C(C=C)OC(F)(F)F + [H]	368.6
C-C	C=CN[CH]OC(F)(F)F + [CH]=C	406.3
C-N	[CH]=C + C=CC([NH])OC(F)(F)F	426.1
C-O	C=CNC([O])C=C + F[C](F)F	436.2
C-H	C=[C]NC(C=C)OC(F)(F)F + [H]	456.0
C-H	C=[C]C(NC=C)OC(F)(F)F + [H]	462.2
C-H	[CH]=CC(NC=C)OC(F)(F)F + [H]	469.4
C-H	[CH]=CNC(C=C)OC(F)(F)F + [H]	473.5
C-F	C=CNC(C=C)O[C](F)F + [F]	540.5

**C=CNC(C=C)S(C)(=O)=O**

bond	radicals formed	enthalpy of homolysis (kJ/mol)
C-S	C=C[CH]NC=C + C[S](=O)=O	207.4
C-N	C=C[NH] + C=C[CH]S(C)(=O)=O	246.9
C-H	C=CN[C](C=C)S(C)(=O)=O + [H]	332.9
N-H	C=C[N]C(C=C)S(C)(=O)=O + [H]	367.0
C-C	C=CN[CH]S(C)(=O)=O + [CH]=C	368.4
C-N	[CH]=C + C=CC([NH])S(C)(=O)=O	413.6
C-H	[CH2]S(=O)(=O)C(C=C)NC=C + [H]	436.9
C-H	C=[C]NC(C=C)S(C)(=O)=O + [H]	448.8
C-H	C=[C]C(NC=C)S(C)(=O)=O + [H]	462.0
C-H	[CH]=CC(NC=C)S(C)(=O)=O + [H]	468.6
C-H	[CH]=CNC(C=C)S(C)(=O)=O + [H]	470.0

**C=CNC(C=C)S(C)=O**

bond	radicals formed	enthalpy of homolysis (kJ/mol)
C-S	C=C[CH]NC=C + C[S]=O	140.6
C-S	C=CNC(C=C)[S]=O + [CH3]	233.5
C-N	C=C[NH] + C=C[CH]S(C)=O	247.3
C-H	C=CN[C](C=C)S(C)=O + [H]	332.2
N-H	C=C[N]C(C=C)S(C)=O + [H]	358.6
C-C	C=CN[CH]S(C)=O + [CH]=C	375.2
C-N	[CH]=C + C=CC([NH])S(C)=O	417.0
C-H	[CH2]S(=O)C(C=C)NC=C + [H]	425.9
C-H	C=[C]NC(C=C)S(C)=O + [H]	449.4
C-H	C=[C]C(NC=C)S(C)=O + [H]	459.3
C-H	[CH]=CC(NC=C)S(C)=O + [H]	467.5
C-H	[CH]=CNC(C=C)S(C)=O + [H]	476.2

**C=CNC(C=C)[N+](=O)[O-]**

bond	radicals formed	enthalpy of homolysis (kJ/mol)
C-N	C=C[CH]NC=C + O=[N+][O-]	175.5
C-N	C=C[NH] + C=C[CH][N+](=O)[O-]	249.1
C-H	C=CN[C](C=C)[N+](=O)[O-] + [H]	323.4
C-C	C=CN[CH][N+](=O)[O-] + [CH]=C	352.3
N-H	C=C[N]C(C=C)[N+](=O)[O-] + [H]	377.7
C-N	[CH]=C + C=CC([NH])[N+](=O)[O-]	428.6
C-H	C=[C]NC(C=C)[N+](=O)[O-] + [H]	456.8
C-H	C=[C]C(NC=C)[N+](=O)[O-] + [H]	460.4
C-H	[CH]=CC(NC=C)[N+](=O)[O-] + [H]	467.2
C-H	[CH]=CNC(C=C)[N+](=O)[O-] + [H]	471.1